**Conformers (computed, isolated molecules, atoms numbered as in the SMILES, hydrogens last, from a machine-learned potential, ±0.004 eV)**

C=C(CC#N)CO/C=C/C(=O)O

| conformer | shape | relative energy (eV) |
| --- | --- | --- |
| 1 | C1-C2-C3-C4 -2°; C1-C2-C6-O7 -127°; C2-C6-O7-C8 -178°; C6-O7-C8-C9 -1°; C8-C9-C10-O11 0° | 0.000 |
| 2 | C1-C2-C3-C4 121°; C1-C2-C6-O7 124°; C2-C6-O7-C8 179°; C6-O7-C8-C9 0°; C8-C9-C10-O11 -1° | 0.013 |
| 3 | C1-C2-C3-C4 1°; C1-C2-C6-O7 127°; C2-C6-O7-C8 178°; C6-O7-C8-C9 1°; C8-C9-C10-O11 -180° | 0.014 |
| 4 | C1-C2-C3-C4 121°; C1-C2-C6-O7 136°; C2-C6-O7-C8 -74°; C6-O7-C8-C9 0°; C8-C9-C10-O11 0° | 0.037 |
| 5 | C1-C2-C3-C4 -118°; C1-C2-C6-O7 8°; C2-C6-O7-C8 81°; C6-O7-C8-C9 -3°; C8-C9-C10-O11 0° | 0.064 |

C=C(CC#N)CO/C=C\C(=O)O

| conformer | shape | relative energy (eV) |
| --- | --- | --- |
| 1 | C1-C2-C3-C4 116°; C1-C2-C6-O7 123°; C2-C6-O7-C8 -77°; C6-O7-C8-C9 148°; C8-C9-C10-O11 -16° | 0.000 |
| 2 | C1-C2-C3-C4 -3°; C1-C2-C6-O7 -133°; C2-C6-O7-C8 -178°; C6-O7-C8-C9 168°; C8-C9-C10-O11 -3° | 0.003 |
| 3 | C1-C2-C3-C4 119°; C1-C2-C6-O7 124°; C2-C6-O7-C8 -75°; C6-O7-C8-C9 156°; C8-C9-C10-O11 169° | 0.033 |

C/C=N\CC=O

| conformer | shape | relative energy (eV) |
| --- | --- | --- |
| 1 | C2-N3-C4-C5 71°; N3-C4-C5-O6 -16° | 0.000 |
| 2 | C2-N3-C4-C5 -172°; N3-C4-C5-O6 162° | 0.002 |
| 3 | C2-N3-C4-C5 89°; N3-C4-C5-O6 -135° | 0.033 |
| 4 | C2-N3-C4-C5 83°; N3-C4-C5-O6 167° | 0.060 |
| 5 | C2-N3-C4-C5 -180°; N3-C4-C5-O6 0° | 0.132 |

13
C/C=N\CC=O conformer 1, 0.000 eV
C 0.6888 -0.1518 1.4719
C -0.1201 -1.1713 0.7309
N -0.8755 -1.0229 -0.2816
C -0.9920 0.2876 -0.8771
C 0.2425 0.7445 -1.6185
O 1.3329 0.2447 -1.5129
H 0.5486 -0.2805 2.5447
H 0.4419 0.8714 1.2020
H 1.7443 -0.3109 1.2522
H -0.0518 -2.1877 1.1138
H -1.8163 0.2835 -1.5923
H -1.2221 1.0796 -0.1521
H 0.0788 1.6137 -2.2811

13
C/C=N\CC=O conformer 2, 0.002 eV
C -0.0412 0.9437 -1.7229
C 0.5715 -0.3336 -1.2341
N 0.4920 -0.8598 -0.0803
C -0.2668 -0.1818 0.9554
C -0.0540 -0.8762 2.2805
O -0.3044 -0.3620 3.3416
H -0.7502 1.3699 -1.0199
H 0.7425 1.6781 -1.9151
H -0.5486 0.7654 -2.6705
H 1.1638 -0.8834 -1.9624
H -0.0039 0.8710 1.0755
H -1.3406 -0.2276 0.7439
H 0.3400 -1.9037 2.2081

13
C/C=N\CC=O conformer 3, 0.033 eV
C -0.9242 -0.3869 1.3716
C -0.8752 -1.0485 0.0257
N -0.3849 -0.6195 -1.0683
C 0.2326 0.7023 -1.0771
C 1.6951 0.5659 -0.7287
O 2.2665 1.2863 0.0526
H -0.2749 0.4792 1.4527
H -1.9479 -0.0841 1.5968
H -0.6328 -1.1102 2.1319
H -1.3227 -2.0393 -0.0239
H 0.1691 1.0879 -2.0964
H -0.2223 1.4288 -0.4044
H 2.2215 -0.2620 -1.2324

13
C/C=N\CC=O conformer 4, 0.060 eV
C 1.5007 -0.6559 -0.3307
C 0.8873 0.6068 -0.8676
N -0.3298 0.9773 -0.8356
C -1.2966 0.1182 -0.1768
C -1.3112 0.3520 1.3230
O -2.1733 -0.0731 2.0475
H 0.9258 -1.1046 0.4746
H 1.5931 -1.3916 -1.1321
H 2.5045 -0.4483 0.0341
H 1.5723 1.2891 -1.3663
H -2.2917 0.3429 -0.5547
H -1.1197 -0.9495 -0.3364
H -0.4614 0.9368 1.7210

C=Cc1cc(OC)ccn1

| conformer | shape | relative energy (eV) |
| --- | --- | --- |
| 1 | C1-C2-C3-C4 -179°; C4-C5-O6-C7 -180° | 0.000 |
| 2 | C1-C2-C3-C4 -180°; C4-C5-O6-C7 0° | 0.005 |
| 3 | C1-C2-C3-C4 2°; C4-C5-O6-C7 1° | 0.030 |
| 4 | C1-C2-C3-C4 14°; C4-C5-O6-C7 179° | 0.038 |

19
C=Cc1cc(OC)ccn1 conformer 1, 0.000 eV
C -3.0503 0.3539 -2.2645
C -2.3933 -0.3604 -1.3482
C -1.1107 0.0464 -0.7569
C -0.4951 -0.7822 0.1710
C 0.7220 -0.3966 0.7305
O 1.2694 -1.2461 1.6249
C 2.5054 -0.8598 2.2015
C 1.2779 0.8138 0.3363
C 0.5757 1.5696 -0.6029
N -0.5812 1.2219 -1.1480
H -3.9903 0.0076 -2.6672
H -2.6474 1.2918 -2.6173
H -2.7986 -1.3018 -0.9978
H -0.9434 -1.7201 0.4656
H 2.7771 -1.6570 2.8841
H 2.4042 0.0756 2.7528
H 3.2768 -0.7529 1.4381
H 2.2147 1.1788 0.7251
H 0.9871 2.5175 -0.9273

19
C=Cc1cc(OC)ccn1 conformer 2, 0.005 eV
C -2.7058 -2.2477 0.2804
C -1.6454 -1.6868 -0.3045
C -0.8677 -0.5895 0.2917
C 0.2247 -0.0741 -0.4140
C 0.9571 0.9633 0.1514
O 2.0300 1.5497 -0.4203
C 2.4292 1.0617 -1.6899
C 0.5694 1.4461 1.3994
C -0.5272 0.8647 2.0115
N -1.2457 -0.1325 1.4901
H -3.2439 -3.0515 -0.1994
H -3.0406 -1.9017 1.2473
H -1.3117 -2.0355 -1.2745
H 0.4734 -0.4916 -1.3774
H 3.2949 1.6493 -1.9745
H 1.6372 1.1954 -2.4275
H 2.7043 0.0080 -1.6351
H 1.1172 2.2517 1.8639
H -0.8493 1.2211 2.9815

19
C=Cc1cc(OC)ccn1 conformer 3, 0.030 eV
C -0.0533 0.3640 3.0670
C -1.0682 0.5140 2.2121
C -1.0136 0.3493 0.7514
C 0.1587 -0.0368 0.0883
C 0.1287 -0.1668 -1.2914
O 1.1818 -0.5289 -2.0548
C 2.3974 -0.8091 -1.3822
C -1.0682 0.0895 -1.9638
C -2.1670 0.4603 -1.2162
N -2.1641 0.5945 0.1167
H 0.9443 0.0966 2.7472
H -0.2023 0.5099 4.1263
H -2.0494 0.7869 2.5776
H 1.0569 -0.2275 0.6526
H 2.7577 0.0665 -0.8411
H 2.2776 -1.6431 -0.6899
H 3.1095 -1.0761 -2.1549
H -1.1169 -0.0065 -3.0378
H -3.1097 0.6634 -1.7071

19
C=Cc1cc(OC)ccn1 conformer 4, 0.038 eV
C 0.9678 -2.1650 -2.6569
C 0.6686 -0.8640 -2.6271
C 0.2228 -0.1113 -1.4445
C 0.3383 -0.6155 -0.1543
C -0.1128 0.1490 0.9162
O 0.0313 -0.3903 2.1461
C -0.4047 0.3934 3.2440
C -0.6660 1.4001 0.6572
C -0.7263 1.8140 -0.6696
N -0.2979 1.1023 -1.7074
H 1.2832 -2.6373 -3.5748
H 0.8954 -2.7937 -1.7803
H 0.7191 -0.2711 -3.5310
H 0.7855 -1.5789 0.0401
H -0.2043 -0.1980 4.1304
H -1.4730 0.6020 3.1774
H 0.1484 1.3317 3.2980
H -1.0300 2.0476 1.4384
H -1.1454 2.7850 -0.9019

C#CC/C=C/[C@@H]1C[C@@H]1c1ccc(C)cc1

| conformer | shape | relative energy (eV) |
| --- | --- | --- |
| 1 | C2-C3-C4-C5 123°; C4-C5-C6-C7 -148°; C7-C8-C9-C10 -141° | 0.000 |
| 2 | C2-C3-C4-C5 122°; C4-C5-C6-C7 -148°; C7-C8-C9-C10 -139° | 0.001 |
| 3 | C2-C3-C4-C5 128°; C4-C5-C6-C7 -16°; C7-C8-C9-C10 1° | 0.051 |
| 4 | C2-C3-C4-C5 125°; C4-C5-C6-C7 -18°; C7-C8-C9-C10 23° | 0.053 |
| 5 | C2-C3-C4-C5 -115°; C4-C5-C6-C7 -3°; C7-C8-C9-C10 30° | 0.054 |

C#CC/C=C\[C@@H]1C[C@@H]1c1ccc(C)cc1

| conformer | shape | relative energy (eV) |
| --- | --- | --- |
| 1 | C2-C3-C4-C5 -73°; C4-C5-C6-C7 -158°; C7-C8-C9-C10 42° | 0.000 |
| 2 | C2-C3-C4-C5 -101°; C4-C5-C6-C7 -159°; C7-C8-C9-C10 -141° | 0.000 |
| 3 | C2-C3-C4-C5 -101°; C4-C5-C6-C7 -158°; C7-C8-C9-C10 -140° | 0.000 |
| 4 | C2-C3-C4-C5 -90°; C4-C5-C6-C7 -160°; C7-C8-C9-C10 -139° | 0.003 |
| 5 | C2-C3-C4-C5 131°; C4-C5-C6-C7 -148°; C7-C8-C9-C10 -148° | 0.005 |